Calculated proton affinities (isolated molecules, 298.15 K, ±0.5 kcal/mol)

COc1ccc(-c2ccc(C(C)C)[nH]2)cc1

ion formed	atom	proton affinity (kcal/mol)
C[OH+]c1ccc(-c2ccc(C(C)C)[nH]2)cc1	O	191.7

COc1ccc(-c2ccc(CC(=O)O)[nH]2)cc1

ion formed	atom	proton affinity (kcal/mol)
COc1ccc(-c2ccc(CC(O)=[OH+])[nH]2)cc1	O	201.0
C[OH+]c1ccc(-c2ccc(CC(=O)O)[nH]2)cc1	O	192.6

COc1ccc(-c2ccc[nH]2)cc1

ion formed	atom	proton affinity (kcal/mol)
C[OH+]c1ccc(-c2ccc[nH]2)cc1	O	189.9

COc1ccc(C#N)[nH]1

ion formed	atom	proton affinity (kcal/mol)
COc1ccc(C#[NH+])[nH]1	N	204.3
C[OH+]c1ccc(C#N)[nH]1	O	170.4

COc1ccc(C(C)(C)C)[nH]1

ion formed	atom	proton affinity (kcal/mol)
C[OH+]c1ccc(C(C)(C)C)[nH]1	O	186.1

COc1ccc(C(C)C)[nH]1

ion formed	atom	proton affinity (kcal/mol)
C[OH+]c1ccc(C(C)C)[nH]1	O	185.9

COc1ccc(C)[nH]1

ion formed	atom	proton affinity (kcal/mol)
C[OH+]c1ccc(C)[nH]1	O	185.0

COc1ccc(C2CC2)[nH]1

ion formed	atom	proton affinity (kcal/mol)
C[OH+]c1ccc(C2CC2)[nH]1	O	185.4

COc1ccc(C=O)[nH]1

ion formed	atom	proton affinity (kcal/mol)
COc1ccc(C=[OH+])[nH]1	O	220.2
C[OH+]c1ccc(C=O)[nH]1	O	174.3

COc1ccc(CCl)[nH]1

ion formed	atom	proton affinity (kcal/mol)
C[OH+]c1ccc(CCl)[nH]1	O	180.9

COc1ccc(Cl)[nH]1

ion formed	atom	proton affinity (kcal/mol)
C[OH+]c1ccc(Cl)[nH]1	O	178.9

COc1ccc(N(C)C)[nH]1

ion formed	atom	proton affinity (kcal/mol)
COc1ccc([NH+](C)C)[nH]1	N	223.7
C[OH+]c1ccc(N(C)C)[nH]1	O	188.2